Calculated bond dissociation enthalpies (gas phase, 298.15 K, from a machine-learned potential, ±3 kJ/mol)

C=C(C)c1cccc(C=CB(O)O)c1

bond	radicals formed	bond dissociation enthalpy (kJ/mol)
C-H	[CH2]C(=C)c1cccc(C=CB(O)O)c1 + hydrogen atom, [H]	368.7
C-C	C=[C]c1cccc(C=CB(O)O)c1 + methyl radical, [CH3]	390.9
C-H	C=C(C)c1cccc([C]=CB(O)O)c1 + hydrogen atom, [H]	422.6
C-H	C=C(C)c1cccc(C=[C]B(O)O)c1 + hydrogen atom, [H]	438.0
C-H	C=C(C)c1[c]c(C=CB(O)O)ccc1 + hydrogen atom, [H]	465.5
C-H	[CH]=C(C)c1cccc(C=CB(O)O)c1 + hydrogen atom, [H]	466.8
C-H	C=C(C)c1[c]ccc(C=CB(O)O)c1 + hydrogen atom, [H]	468.1
C-H	C=C(C)c1cc[c]c(C=CB(O)O)c1 + hydrogen atom, [H]	470.3
C-H	C=C(C)c1c[c]cc(C=CB(O)O)c1 + hydrogen atom, [H]	470.4
C-C	C=[C]C + OB(O)C=Cc1c[c]ccc1	471.0
C-C	C=C(C)c1c[c]ccc1 + [CH]=CB(O)O	479.7
O-H	C=C(C)c1cccc(C=CB([O])O)c1 + hydrogen atom, [H]	483.5
C-B	[CH]=Cc1cccc(C(=C)C)c1 + O[B]O	491.9
B-O	C=C(C)c1cccc(C=C[B]O)c1 + hydroxyl radical, [OH]	617.3

C=C(C)c1cccc(C=CC(F)(F)F)c1

bond	radicals formed	bond dissociation enthalpy (kJ/mol)
C-H	[CH2]C(=C)c1cccc(C=CC(F)(F)F)c1 + hydrogen atom, [H]	369.2
C-C	C=[C]c1cccc(C=CC(F)(F)F)c1 + methyl radical, [CH3]	392.9
C-H	C=C(C)c1cccc([C]=CC(F)(F)F)c1 + hydrogen atom, [H]	439.2
C-C	[CH]=Cc1cccc(C(=C)C)c1 + F[C](F)F	463.4
C-F	C=C(C)c1cccc(C=C[C](F)F)c1 + fluorine atom, [F]	465.7
C-H	C=C(C)c1[c]c(C=CC(F)(F)F)ccc1 + hydrogen atom, [H]	466.1
C-H	[CH]=C(C)c1cccc(C=CC(F)(F)F)c1 + hydrogen atom, [H]	466.6
C-H	C=C(C)c1[c]ccc(C=CC(F)(F)F)c1 + hydrogen atom, [H]	468.8
C-H	C=C(C)c1cc[c]c(C=CC(F)(F)F)c1 + hydrogen atom, [H]	470.9
C-H	C=C(C)c1c[c]cc(C=CC(F)(F)F)c1 + hydrogen atom, [H]	472.1
C-C	C=[C]C + FC(F)(F)C=Cc1c[c]ccc1	472.6
C-H	C=C(C)c1cccc(C=[C]C(F)(F)F)c1 + hydrogen atom, [H]	474.6
C-C	C=C(C)c1c[c]ccc1 + [CH]=CC(F)(F)F	495.6

C=C(C)c1cccc(C=CC)c1

bond	radicals formed	bond dissociation enthalpy (kJ/mol)
C-H	[CH2]C=Cc1cccc(C(=C)C)c1 + hydrogen atom, [H]	346.3
C-H	[CH2]C(=C)c1cccc(C=CC)c1 + hydrogen atom, [H]	368.8
C-C	C=[C]c1cccc(C=CC)c1 + methyl radical, [CH3]	390.7
C-C	[CH]=Cc1cccc(C(=C)C)c1 + methyl radical, [CH3]	429.1
C-H	C=C(C)c1cccc([C]=CC)c1 + hydrogen atom, [H]	435.9
C-H	C=C(C)c1cccc(C=[C]C)c1 + hydrogen atom, [H]	450.8
C-H	[CH]=C(C)c1cccc(C=CC)c1 + hydrogen atom, [H]	466.6
C-H	C=C(C)c1[c]c(C=CC)ccc1 + hydrogen atom, [H]	468.2
C-H	C=C(C)c1[c]ccc(C=CC)c1 + hydrogen atom, [H]	469.0
C-H	C=C(C)c1cc[c]c(C=CC)c1 + hydrogen atom, [H]	469.5
C-H	C=C(C)c1c[c]cc(C=CC)c1 + hydrogen atom, [H]	470.2
C-C	C=[C]C + CC=Cc1c[c]ccc1	470.5
C-C	C=C(C)c1c[c]ccc1 + [CH]=CC	487.1

C=C(C)c1cccc(C=Cc2ccccc2)c1

bond	radicals formed	bond dissociation enthalpy (kJ/mol)
C-H	[CH2]C(=C)c1cccc(C=Cc2ccccc2)c1 + hydrogen atom, [H]	368.7
C-C	C=[C]c1cccc(C=Cc2ccccc2)c1 + methyl radical, [CH3]	392.2
C-H	C=C(C)c1cccc(C=[C]c2ccccc2)c1 + hydrogen atom, [H]	432.2
C-H	C=C(C)c1cccc([C]=Cc2ccccc2)c1 + hydrogen atom, [H]	433.7
C-H	C=C(C)c1[c]c(C=Cc2ccccc2)ccc1 + hydrogen atom, [H]	464.6
C-H	[CH]=C(C)c1cccc(C=Cc2ccccc2)c1 + hydrogen atom, [H]	466.4
C-H	C=C(C)c1cccc(C=Cc2[c]cccc2)c1 + hydrogen atom, [H]	467.9
C-H	C=C(C)c1[c]ccc(C=Cc2ccccc2)c1 + hydrogen atom, [H]	468.4
C-H	C=C(C)c1cccc(C=Cc2c[c]ccc2)c1 + hydrogen atom, [H]	470.5
C-H	C=C(C)c1c[c]cc(C=Cc2ccccc2)c1 + hydrogen atom, [H]	470.7
C-C	C=[C]C + [c]1cccc(C=Cc2ccccc2)c1	470.8
C-H	C=C(C)c1cccc(C=Cc2cc[c]cc2)c1 + hydrogen atom, [H]	472.6
C-H	C=C(C)c1cc[c]c(C=Cc2ccccc2)c1 + hydrogen atom, [H]	473.6
C-C	C=C(C)c1c[c]ccc1 + [CH]=Cc1ccccc1	489.5
C-C	[CH]=Cc1cccc(C(=C)C)c1 + phenyl radical, [c]1ccccc1	493.7

C=CC=Cc1cccc(OC(F)(F)F)c1

bond	radicals formed	bond dissociation enthalpy (kJ/mol)
C-O	C=CC=Cc1cccc([O])c1 + F[C](F)F	342.0
C-H	C=[C]C=Cc1cccc(OC(F)(F)F)c1 + hydrogen atom, [H]	407.1
C-H	C=C[C]=Cc1cccc(OC(F)(F)F)c1 + hydrogen atom, [H]	429.9
C-H	C=CC=[C]c1cccc(OC(F)(F)F)c1 + hydrogen atom, [H]	443.9
C-O	C=CC=Cc1c[c]ccc1 + [O]C(F)(F)F	462.1
C-H	[CH]=CC=Cc1cccc(OC(F)(F)F)c1 + hydrogen atom, [H]	471.4
C-H	C=CC=Cc1[c]ccc(OC(F)(F)F)c1 + hydrogen atom, [H]	471.7
C-H	C=CC=Cc1c[c]cc(OC(F)(F)F)c1 + hydrogen atom, [H]	473.2
C-H	C=CC=Cc1[c]c(OC(F)(F)F)ccc1 + hydrogen atom, [H]	474.8
C-H	C=CC=Cc1cc[c]c(OC(F)(F)F)c1 + hydrogen atom, [H]	479.8
C-C	vinyl radical, [CH]=C + [CH]=Cc1cccc(OC(F)(F)F)c1	489.9
C-C	[CH]=CC=C + FC(F)(F)Oc1c[c]ccc1	496.8
C-F	C=CC=Cc1cccc(O[C](F)F)c1 + fluorine atom, [F]	531.8

C=CCC=Cc1cccc(-c2ccco2)c1

bond	radicals formed	bond dissociation enthalpy (kJ/mol)
C-H	C=C[CH]C=Cc1cccc(-c2ccco2)c1 + hydrogen atom, [H]	302.2
C-C	vinyl radical, [CH]=C + [CH2]C=Cc1cccc(-c2ccco2)c1	340.0
C-C	allyl radical, [CH2]C=C + [CH]=Cc1cccc(-c2ccco2)c1	361.3
C-H	C=CCC=[C]c1cccc(-c2ccco2)c1 + hydrogen atom, [H]	436.1
C-H	C=[C]CC=Cc1cccc(-c2ccco2)c1 + hydrogen atom, [H]	452.0
C-H	C=CC[C]=Cc1cccc(-c2ccco2)c1 + hydrogen atom, [H]	454.1
C-H	[CH]=CCC=Cc1cccc(-c2ccco2)c1 + hydrogen atom, [H]	465.2
C-H	C=CCC=Cc1[c]c(-c2ccco2)ccc1 + hydrogen atom, [H]	469.9
C-H	C=CCC=Cc1c[c]cc(-c2ccco2)c1 + hydrogen atom, [H]	471.9
C-H	C=CCC=Cc1cc[c]c(-c2ccco2)c1 + hydrogen atom, [H]	473.2
C-H	C=CCC=Cc1[c]ccc(-c2ccco2)c1 + hydrogen atom, [H]	474.1
C-C	[CH]=CCC=C + [c]1cccc(-c2ccco2)c1	489.2
C-H	C=CCC=Cc1cccc(-c2[c]cco2)c1 + hydrogen atom, [H]	500.4
C-H	C=CCC=Cc1cccc(-c2cc[c]o2)c1 + hydrogen atom, [H]	501.5
C-H	C=CCC=Cc1cccc(-c2c[c]co2)c1 + hydrogen atom, [H]	501.7
C-C	C=CCC=Cc1c[c]ccc1 + [c]1ccco1	534.0

C=CCC=Cc1cccc(C(F)(F)F)c1

bond	radicals formed	bond dissociation enthalpy (kJ/mol)
C-H	C=C[CH]C=Cc1cccc(C(F)(F)F)c1 + hydrogen atom, [H]	311.6
C-C	vinyl radical, [CH]=C + [CH2]C=Cc1cccc(C(F)(F)F)c1	340.9
C-C	allyl radical, [CH2]C=C + [CH]=Cc1cccc(C(F)(F)F)c1	361.8
C-H	C=CCC=[C]c1cccc(C(F)(F)F)c1 + hydrogen atom, [H]	436.5
C-H	C=[C]CC=Cc1cccc(C(F)(F)F)c1 + hydrogen atom, [H]	452.6
C-H	C=CC[C]=Cc1cccc(C(F)(F)F)c1 + hydrogen atom, [H]	454.1
C-C	C=CCC=Cc1c[c]ccc1 + F[C](F)F	462.3
C-H	[CH]=CCC=Cc1cccc(C(F)(F)F)c1 + hydrogen atom, [H]	467.3
C-H	C=CCC=Cc1[c]ccc(C(F)(F)F)c1 + hydrogen atom, [H]	470.4
C-H	C=CCC=Cc1c[c]cc(C(F)(F)F)c1 + hydrogen atom, [H]	473.6
C-H	C=CCC=Cc1[c]c(C(F)(F)F)ccc1 + hydrogen atom, [H]	474.9
C-H	C=CCC=Cc1cc[c]c(C(F)(F)F)c1 + hydrogen atom, [H]	479.1
C-C	[CH]=CCC=C + FC(F)(F)c1c[c]ccc1	491.5
C-F	C=CCC=Cc1cccc([C](F)F)c1 + fluorine atom, [F]	499.1

C=CCC=Cc1cccc(C2CC2)c1

bond	radicals formed	bond dissociation enthalpy (kJ/mol)
C-H	C=C[CH]C=Cc1cccc(C2CC2)c1 + hydrogen atom, [H]	314.5
C-C	vinyl radical, [CH]=C + [CH2]C=Cc1cccc(C2CC2)c1	343.5
C-C	allyl radical, [CH2]C=C + [CH]=Cc1cccc(C2CC2)c1	360.7
C-H	C=CCC=Cc1cccc([C]2CC2)c1 + hydrogen atom, [H]	409.3
C-H	C=CCC=[C]c1cccc(C2CC2)c1 + hydrogen atom, [H]	439.9
C-H	C=CCC=Cc1cccc(C2[CH]C2)c1 + hydrogen atom, [H]	452.4
C-H	C=[C]CC=Cc1cccc(C2CC2)c1 + hydrogen atom, [H]	453.8
C-H	C=CC[C]=Cc1cccc(C2CC2)c1 + hydrogen atom, [H]	454.3
C-H	[CH]=CCC=Cc1cccc(C2CC2)c1 + hydrogen atom, [H]	465.1
C-H	C=CCC=Cc1[c]c(C2CC2)ccc1 + hydrogen atom, [H]	469.8
C-H	C=CCC=Cc1c[c]cc(C2CC2)c1 + hydrogen atom, [H]	470.1
C-H	C=CCC=Cc1cc[c]c(C2CC2)c1 + hydrogen atom, [H]	470.4
C-H	C=CCC=Cc1[c]ccc(C2CC2)c1 + hydrogen atom, [H]	470.4
C-C	C=CCC=Cc1c[c]ccc1 + [CH]1CC1	470.4
C-C	[CH]=CCC=C + [c]1cccc(C2CC2)c1	487.8